Bonds broken and formed (calculated, gas phase, 298.15 K, bond dissociation enthalpies in kJ/mol, machine-learned potential, ±3 kJ/mol)

COC(=O)c1ccc2cccc(C(C)(C)C)c2c1 + Br -> COC(=O)c1ccc2cccc(Br)c2c1 + CC(C)C: ΔH 10 kJ/mol
  broken: C-C in COC(=O)c1ccc2cccc(C(C)(C)C)c2c1 394, Br-H in Br 365
  formed: C-Br in COC(=O)c1ccc2cccc(Br)c2c1 344, C-H in CC(C)C 405